Computed conformers (isolated molecules, atoms numbered as in the SMILES, hydrogens last, ±0.1 kcal/mol):

N#Cc1n[nH]c(C[C@@]23CNCN[C@H]2NC[C@@H]3C(F)(F)F)n1

| conformer | shape | ΔE (kcal/mol) |
| --- | --- | --- |
| 1 | N5-C6-C7-C8 61°; C6-C7-C8-C9 164°; C15-C16-C17-F18 179°; C7 on C8 axial; C16 on C8 equatorial; N14 on C13 equatorial; hydrogen bond N5-H···N14 2.02 Å | 0.00 |
| 2 | N5-C6-C7-C8 68°; C6-C7-C8-C9 162°; C15-C16-C17-F18 59°; C7 on C8 axial; C16 on C8 equatorial; N14 on C13 equatorial; hydrogen bond N5-H···N14 2.09 Å | 0.71 |
| 3 | N5-C6-C7-C8 94°; C6-C7-C8-C9 -166°; C15-C16-C17-F18 -61°; C7 on C8 axial; C16 on C8 equatorial; N14 on C13 equatorial | 1.38 |
| 4 | N5-C6-C7-C8 -92°; C6-C7-C8-C9 49°; C15-C16-C17-F18 179°; C7 on C8 axial; C16 on C8 equatorial; N14 on C13 equatorial | 1.55 |
| 5 | N5-C6-C7-C8 94°; C6-C7-C8-C9 51°; C15-C16-C17-F18 59°; C7 on C8 axial; C16 on C8 equatorial; N14 on C13 equatorial | 2.41 |

N#Cc1n[nH]c(CCO)n1

| conformer | shape | ΔE (kcal/mol) |
| --- | --- | --- |
| 1 | N5-C6-C7-C8 45°; C6-C7-C8-O9 -64°; C7-C8-O9-H16 -178°; hydrogen bond N5-H···O9 2.19 Å | 0.00 |
| 2 | N5-C6-C7-C8 156°; C6-C7-C8-O9 67°; C7-C8-O9-H16 -64°; hydrogen bond O9-H···N10 2.15 Å | 1.08 |
| 3 | N5-C6-C7-C8 179°; C6-C7-C8-O9 -180°; C7-C8-O9-H16 -179° | 3.64 |

N#Cc1n[nH]c(Cl)c1SCF

| conformer | shape | ΔE (kcal/mol) |
| --- | --- | --- |
| 1 | C6-C8-S9-C10 104°; C8-S9-C10-F11 -71° | 0.00 |
| 2 | C6-C8-S9-C10 109°; C8-S9-C10-F11 -178° | 3.99 |

N#Cc1n[nH]cc1/C=C(/CO)c1nnsc1CN

| conformer | shape | ΔE (kcal/mol) |
| --- | --- | --- |
| 1 | C6-C7-C8-C9 -130°; C8-C9-C10-O11 108°; C9-C10-O11-H24 75°; C8-C9-C12-N13 60°; S15-C16-C17-N18 94°; hydrogen bond O11-H···N18 1.89 Å | 0.00 |
| 2 | C6-C7-C8-C9 -129°; C8-C9-C10-O11 -4°; C9-C10-O11-H24 -73°; C8-C9-C12-N13 58°; S15-C16-C17-N18 -25° | 0.82 |
| 3 | C6-C7-C8-C9 -18°; C8-C9-C10-O11 113°; C9-C10-O11-H24 -72°; C8-C9-C12-N13 89°; S15-C16-C17-N18 81°; hydrogen bond N18-H···O11 2.24 Å | 0.89 |
| 4 | C6-C7-C8-C9 -26°; C8-C9-C10-O11 123°; C9-C10-O11-H24 86°; C8-C9-C12-N13 108°; S15-C16-C17-N18 91°; hydrogen bond N18-H···O11 2.24 Å | 1.27 |
| 5 | C6-C7-C8-C9 -139°; C8-C9-C10-O11 103°; C9-C10-O11-H24 54°; C8-C9-C12-N13 -134°; S15-C16-C17-N18 63°; hydrogen bond O11-H···N13 2.13 Å | 1.99 |

N#Cc1n[nH]cc1/C=C(\CO)c1nnsc1CN

| conformer | shape | ΔE (kcal/mol) |
| --- | --- | --- |
| 1 | C6-C7-C8-C9 29°; C8-C9-C10-O11 -88°; C9-C10-O11-H24 -67°; C8-C9-C12-N13 150°; S15-C16-C17-N18 6° | 0.00 |
| 2 | C6-C7-C8-C9 -29°; C8-C9-C10-O11 84°; C9-C10-O11-H24 64°; C8-C9-C12-N13 -139°; S15-C16-C17-N18 69° | 0.09 |
| 3 | C6-C7-C8-C9 -27°; C8-C9-C10-O11 85°; C9-C10-O11-H24 64°; C8-C9-C12-N13 -139°; S15-C16-C17-N18 79° | 1.16 |
| 4 | C6-C7-C8-C9 -30°; C8-C9-C10-O11 88°; C9-C10-O11-H24 67°; C8-C9-C12-N13 -152°; S15-C16-C17-N18 -128° | 1.19 |
| 5 | C6-C7-C8-C9 136°; C8-C9-C10-O11 122°; C9-C10-O11-H24 -83°; C8-C9-C12-N13 74°; S15-C16-C17-N18 79°; hydrogen bond O11-H···N1 2.10 Å; hydrogen bond N18-H···O11 2.20 Å | 2.38 |

N#Cc1n[nH]nc1CCCO

| conformer | shape | ΔE (kcal/mol) |
| --- | --- | --- |
| 1 | N6-C7-C8-C9 94°; C7-C8-C9-C10 68°; C8-C9-C10-O11 62°; C9-C10-O11-H19 -125° | 0.00 |
| 2 | N6-C7-C8-C9 109°; C7-C8-C9-C10 171°; C8-C9-C10-O11 -61°; C9-C10-O11-H19 -64° | 1.33 |
| 3 | N6-C7-C8-C9 81°; C7-C8-C9-C10 -75°; C8-C9-C10-O11 73°; C9-C10-O11-H19 -68°; hydrogen bond O11-H···N6 2.08 Å | 1.54 |
| 4 | N6-C7-C8-C9 -84°; C7-C8-C9-C10 180°; C8-C9-C10-O11 -59°; C9-C10-O11-H19 -68° | 1.79 |
| 5 | N6-C7-C8-C9 86°; C7-C8-C9-C10 -177°; C8-C9-C10-O11 -61°; C9-C10-O11-H19 -179° | 1.80 |